Relaxed molecules, computed positions (Å). Atoms in no particular order

{"atoms": ["C", "H", "N", "H", "N", "H", "H", "C", "C", "H", "C", "O", "H", "C", "H", "O", "H"],
 "positions": [[1.232, 1.037, 0.38], [2.045, 1.757, 0.513], [0.727, 0.468, 1.628], [0.41, 2.046, -1.339], [-0.768, -0.457, -1.109], [-0.318, -2.766, -2.088], [-0.275, 2.586, 0.198], [-1.095, 0.792, -0.524], [-0.586, -2.815, -1.021], [0.415, 1.202, 2.25], [0.084, 1.716, -0.351], [-0.621, -3.85, -0.402], [1.456, -0.038, 2.113], [-0.893, -1.501, -0.394], [-1.194, -1.489, 0.652], [-2.236, 1.09, -0.277], [1.619, 0.22, -0.228]]}

SMILES: NCCC(=O)/N=C/C=O


{"atoms": ["O", "C", "H", "O", "H", "H", "H", "C", "H", "O", "C", "H", "H", "H", "H", "H", "C", "H", "C", "H", "H", "C", "C", "H", "H", "C", "H"],
 "positions": [[-1.024, 0.645, 2.16], [0.022, -1.01, -1.773], [1.539, -1.883, 1.395], [-2.278, -0.863, -2.605], [-2.534, -0.127, -2.041], [-1.303, -2.606, -2.32], [1.838, 2.138, 0.705], [1.976, -0.905, 1.548], [3.029, -0.863, 1.795], [-2.041, 0.789, -0.311], [1.245, 0.205, 1.43], [0.495, -1.114, -2.75], [-0.486, -0.946, 0.946], [1.103, 0.791, -1.35], [-0.393, 1.952, 0.067], [-2.443, 0.926, 0.553], [-1.37, -1.63, -1.84], [1.203, 2.144, 2.34], [0.059, 0.476, -1.41], [-0.394, 1.052, -2.219], [-0.897, 0.101, 2.94], [-0.632, 0.901, -0.127], [1.815, 1.576, 1.64], [2.83, 1.519, 2.025], [-1.767, -1.785, -0.833], [-0.221, 0.103, 1.102], [0.628, -1.587, -1.069]]}

SMILES: C=C(C)[C@@H](O)[C@H](O)CCCO